# Computed conformers (isolated molecules, atoms numbered as in the SMILES, hydrogens last, ±0.1 kcal/mol)

## CC(=O)N1C[C@H]1C(C)(C)C

conformer	shape	energy above the lowest (kcal/mol)
1	C1-C2-N4-C5 151°; C5-C6-C7-C8 26°	0.00
2	C1-C2-N4-C5 47°; C5-C6-C7-C8 -87°	3.33
3	C1-C2-N4-C5 -156°; C5-C6-C7-C8 38°	4.01

## CC(=O)N1C[C@H]1C=O

conformer	shape	energy above the lowest (kcal/mol)
1	C1-C2-N4-C5 -146°; C5-C6-C7-O8 -146°	0.00
2	C1-C2-N4-C5 -145°; C5-C6-C7-O8 -147°	0.02
3	C1-C2-N4-C5 -73°; C5-C6-C7-O8 -136°	0.41
4	C1-C2-N4-C5 -79°; C5-C6-C7-O8 22°	1.56

## CC(=O)N1C[C@H]1CN

conformer	shape	energy above the lowest (kcal/mol)
1	C1-C2-N4-C5 150°; C5-C6-C7-N8 143°; C6-C7-N8-H17 173°	0.00
2	C1-C2-N4-C5 151°; C5-C6-C7-N8 28°; C6-C7-N8-H17 59°	0.58
3	C1-C2-N4-C5 149°; C5-C6-C7-N8 143°; C6-C7-N8-H17 -55°	0.79
4	C1-C2-N4-C5 148°; C5-C6-C7-N8 -88°; C6-C7-N8-H17 55°	1.45
5	C1-C2-N4-C5 58°; C5-C6-C7-N8 -86°; C6-C7-N8-H17 179°	3.46

## CC(=O)N1C[C@H]1S(C)(=O)=O

conformer	shape	energy above the lowest (kcal/mol)
1	C1-C2-N4-C5 47°; C5-C6-S7-C8 151°	0.00
2	C1-C2-N4-C5 -72°; C5-C6-S7-C8 133°	0.69
3	C1-C2-N4-C5 -85°; C5-C6-S7-C8 -97°	4.05
4	C1-C2-N4-C5 49°; C5-C6-S7-C8 -81°	5.75

## CC(=O)N1C[C@H]1c1ccc(C#N)cc1

conformer	shape	energy above the lowest (kcal/mol)
1	C1-C2-N4-C5 151°; C5-C6-C7-C8 -125°	0.00
2	C1-C2-N4-C5 -77°; C5-C6-C7-C8 54°	0.47
3	C1-C2-N4-C5 53°; C5-C6-C7-C8 150°	4.07